Conformers, computed (isolated molecules, atoms numbered as in the SMILES, hydrogens last, ±0.004 eV):

**C[C@H](c1cccnc1[Si](C)(C)C)[C@@H]1CC[C@H]2CCCC[C@H]2C1**

conformer,shape,energy above the lowest (eV)
1,C1-C2-C3-C4 -70°; N7-C8-Si9-C10 -118°; C1-C2-C13-C14 -58°; C2 on C13 equatorial; C17 on C16 equatorial; C20 on C21 axial; C15 on C16 axial; C22 on C21 equatorial,0.000
2,C1-C2-C3-C4 -57°; N7-C8-Si9-C10 -68°; C1-C2-C13-C14 -55°; C2 on C13 equatorial; C17 on C16 equatorial; C20 on C21 axial; C15 on C16 axial; C22 on C21 equatorial,0.030
3,C1-C2-C3-C4 -50°; N7-C8-Si9-C10 169°; C1-C2-C13-C14 -173°; C2 on C13 equatorial; C17 on C16 equatorial; C20 on C21 axial; C15 on C16 axial; C22 on C21 equatorial,0.084
4,C1-C2-C3-C4 -60°; N7-C8-Si9-C10 -120°; C1-C2-C13-C14 -180°; C2 on C13 equatorial; C17 on C16 equatorial; C20 on C21 axial; C15 on C16 axial; C22 on C21 equatorial,0.108
5,C1-C2-C3-C4 -75°; N7-C8-Si9-C10 -109°; C1-C2-C13-C14 -53°,0.324

**C=CCC[C@H](N=O)C(C)=O**

conformer,shape,energy above the lowest (eV)
1,C1-C2-C3-C4 119°; C2-C3-C4-C5 -59°; C3-C4-C5-N6 -158°; C4-C5-N6-O7 -9°; C4-C5-C8-C9 -153°,0.000
2,C1-C2-C3-C4 -120°; C2-C3-C4-C5 58°; C3-C4-C5-N6 -178°; C4-C5-N6-O7 146°; C4-C5-C8-C9 -157°,0.005
3,C1-C2-C3-C4 -114°; C2-C3-C4-C5 67°; C3-C4-C5-N6 -176°; C4-C5-N6-O7 100°; C4-C5-C8-C9 84°,0.014
4,C1-C2-C3-C4 -116°; C2-C3-C4-C5 -180°; C3-C4-C5-N6 -177°; C4-C5-N6-O7 105°; C4-C5-C8-C9 81°,0.033
5,C1-C2-C3-C4 0°; C2-C3-C4-C5 -178°; C3-C4-C5-N6 -66°; C4-C5-N6-O7 113°; C4-C5-C8-C9 93°,0.033

**CC(C)BCc1ccccc1**

conformer,shape,energy above the lowest (eV)
1,C1-C2-B4-C5 131°; C2-B4-C5-C6 -90°; B4-C5-C6-C7 -82°,0.000
2,C1-C2-B4-C5 114°; C2-B4-C5-C6 88°; B4-C5-C6-C7 -95°,0.001
3,C1-C2-B4-C5 -10°; C2-B4-C5-C6 -91°; B4-C5-C6-C7 102°,0.014
4,C1-C2-B4-C5 84°; C2-B4-C5-C6 -127°; B4-C5-C6-C7 -73°,0.047